**Computed proton affinities of O=C1NC(=O)C(Cc2ccccc2)N1 (isolated molecules, 298.15 K, machine-learned potential, ±0.6 kcal/mol)**

ion formed: atom, proton affinity (kcal/mol)
O=C1NC(=[OH+])NC1Cc1ccccc1: O, 203.3
O=C1NC(=[OH+])C(Cc2ccccc2)N1: O, 203.0